Enthalpies of isomers, computed (isolated molecules, 298.15 K, machine-learned potential, ±0.2 kcal/mol):

C10H19N3O2S:

isomer	enthalpy above the lowest of these (kcal/mol)
O=S(=O)(N[C@@]12CCN[C@@H]1C2)[C@@H]1CCCNC1	0.0
O=S(=O)(N[C@@]12CCN[C@@H]1C2)[C@H]1CCCNC1	0.7

C7H11F3N2O2:

isomer	enthalpy above the lowest of these (kcal/mol)
COC(=O)[C@@H]1[C@@H](C(F)F)CN[C@]1(N)F	0.2
COC(=O)[C@@H]1[C@H](C(F)F)CN[C@@]1(N)F	1.0
COC(=O)[C@@H]1[C@H](C(F)F)CN[C@]1(N)F	4.2
COC(=O)[C@@H]1[C@@H](C(F)F)CN[C@@]1(N)F	0.0

C8H16BrFN2:

isomer	enthalpy above the lowest of these (kcal/mol)
CC1(C)[C@@H](F)CCC[C@@]1(Br)NN	1.5
CC1(C)[C@@H](F)CCC[C@]1(Br)NN	0.0